Calculated bond strengths (gas phase, 298.15 K, from a machine-learned potential, ±1.9 kJ/mol):

CC(=O)C=CC(C)C

| bond | radicals formed | bond dissociation enthalpy (kJ/mol) |
| --- | --- | --- |
| C-C | [CH3] + CC(C)C=C[C]=O | 351.4 |
| C-C | C[C]=O + [CH]=CC(C)C | 404.5 |
| C-C | [CH]=CC(C)=O + C[CH]C | 417.8 |
| C-C | C[CH]C=CC(C)=O + [CH3] | 296.7 |
| C-H | [CH2]C(=O)C=CC(C)C + [H] | 403.0 |
| C-H | CC(=O)[C]=CC(C)C + [H] | 459.1 |
| C-H | CC(=O)C=[C]C(C)C + [H] | 450.2 |
| C-H | C[C](C)C=CC(C)=O + [H] | 332.8 |
| C-H | [CH2]C(C)C=CC(C)=O + [H] | 426.9 |

O=C1OCC1B(O)O

| bond | radicals formed | bond dissociation enthalpy (kJ/mol) |
| --- | --- | --- |
| C-B | O=C1[CH]CO1 + O[B]O | 444.1 |
| B-O | O=C1OCC1[B]O + [OH] | 632.3 |
| C-H | O=C1O[CH]C1B(O)O + [H] | 426.8 |
| C-H | O=C1OC[C]1B(O)O + [H] | 397.1 |
| O-H | [O]B(O)C1COC1=O + [H] | 489.2 |

COCC(O)CN

| bond | radicals formed | bond dissociation enthalpy (kJ/mol) |
| --- | --- | --- |
| C-O | [CH3] + NCC(O)C[O] | 346.7 |
| C-O | C[O] + [CH2]C(O)CN | 361.2 |
| C-C | [CH2]OC + NC[CH]O | 345.2 |
| C-O | COC[CH]CN + [OH] | 415.0 |
| C-C | COC[CH]O + [CH2]N | 336.8 |
| C-N | [CH2]C(O)COC + [NH2] | 365.2 |
| C-H | [CH2]OCC(O)CN + [H] | 404.3 |
| C-H | CO[CH]C(O)CN + [H] | 400.8 |
| C-H | COC[C](O)CN + [H] | 391.0 |
| O-H | COCC([O])CN + [H] | 448.8 |
| C-H | COCC(O)[CH]N + [H] | 385.0 |
| N-H | COCC(O)C[NH] + [H] | 420.5 |

CC(C=O)OC(F)(F)F

| bond | radicals formed | bond dissociation enthalpy (kJ/mol) |
| --- | --- | --- |
| C-C | [CH3] + O=C[CH]OC(F)(F)F | 339.9 |
| C-C | C[CH]OC(F)(F)F + [CH]=O | 334.1 |
| C-O | C[CH]C=O + [O]C(F)(F)F | 364.4 |
| C-O | CC([O])C=O + F[C](F)F | 432.5 |
| C-F | CC(C=O)O[C](F)F + [F] | 536.2 |
| C-H | [CH2]C(C=O)OC(F)(F)F + [H] | 430.9 |
| C-H | C[C](C=O)OC(F)(F)F + [H] | 364.6 |
| C-H | CC([C]=O)OC(F)(F)F + [H] | 378.7 |